Computed isomers (gas phase, 298.15 K, from a machine-learned potential, ±1 kJ/mol):

C9H18Si:

{"isomer": "C/C(=C\\C1CC1)[Si](C)(C)C", "enthalpy_above_the_lowest_of_these_kj_per_mol": 0}
{"isomer": "C/C(=C/C1CC1)[Si](C)(C)C", "enthalpy_above_the_lowest_of_these_kj_per_mol": 13}

C11H13FO:

{"isomer": "FC[C@H]1CC[C@@H]1Oc1ccccc1", "enthalpy_above_the_lowest_of_these_kj_per_mol": 0}
{"isomer": "FC[C@H]1CC[C@H]1Oc1ccccc1", "enthalpy_above_the_lowest_of_these_kj_per_mol": 5}

C7H9NO6S:

{"isomer": "CS(=O)(=O)[C@H]1C(=O)NC(=O)[C@H]1CC(=O)O", "enthalpy_above_the_lowest_of_these_kj_per_mol": 0}
{"isomer": "CS(=O)(=O)[C@H]1C(=O)NC(=O)[C@@H]1CC(=O)O", "enthalpy_above_the_lowest_of_these_kj_per_mol": 1}

C8H12O2:

{"isomer": "CC(=O)OC/C=C/C1CC1", "enthalpy_above_the_lowest_of_these_kj_per_mol": 0}
{"isomer": "CC(=O)OC/C=C\\C1CC1", "enthalpy_above_the_lowest_of_these_kj_per_mol": 4}

C14H19F3O2:

{"isomer": "C#C[C@H]1C[C@H]2C[C@H](C)C[C@@H]2[C@@H](OC(F)(F)F)[C@@H]1CO", "enthalpy_above_the_lowest_of_these_kj_per_mol": 0}
{"isomer": "C#C[C@H]1C[C@H]2C[C@@H](C)C[C@@H]2[C@H](OC(F)(F)F)[C@H]1CO", "enthalpy_above_the_lowest_of_these_kj_per_mol": 9}
{"isomer": "C#C[C@H]1C[C@@H]2C[C@@H](C)C[C@H]2[C@@H](OC(F)(F)F)[C@@H]1CO", "enthalpy_above_the_lowest_of_these_kj_per_mol": 19}
{"isomer": "C#C[C@H]1C[C@H]2C[C@H](C)C[C@H]2[C@@H](OC(F)(F)F)[C@H]1CO", "enthalpy_above_the_lowest_of_these_kj_per_mol": 19}

C14H25N5OS2:

{"isomer": "CS[C@](O)(Nc1cc[nH]n1)N1CC[C@H]2C[C@](N)(C(C)C)S[C@H]21", "enthalpy_above_the_lowest_of_these_kj_per_mol": 0}
{"isomer": "CS[C@](O)(Nc1cc[nH]n1)N1CC[C@H]2C[C@@](N)(C(C)C)S[C@@H]21", "enthalpy_above_the_lowest_of_these_kj_per_mol": 42}
{"isomer": "CS[C@](O)(Nc1cc[nH]n1)N1CC[C@H]2C[C@](N)(C(C)C)S[C@@H]21", "enthalpy_above_the_lowest_of_these_kj_per_mol": 42}
{"isomer": "CS[C@](O)(Nc1cc[nH]n1)N1CC[C@@H]2C[C@](N)(C(C)C)S[C@H]21", "enthalpy_above_the_lowest_of_these_kj_per_mol": 48}